Conformers, computed (isolated molecules, atoms numbered as in the SMILES, hydrogens last, ±0.004 eV)

**NC(=O)[C@H]1C=CCC[C@@H]1CO**

{"conformer": "1", "shape": "H12-N1-C2-O3 4°; N1-C2-C4-C5 -35°; C8-C9-C10-O11 165°; C9-C10-O11-H24 67°; hydrogen bond O11-H···O3 1.93 Å", "relative_energy_ev": 0.000}
{"conformer": "2", "shape": "H12-N1-C2-O3 179°; N1-C2-C4-C5 -31°; C8-C9-C10-O11 -77°; C9-C10-O11-H24 -80°; hydrogen bond O11-H···O3 2.11 Å", "relative_energy_ev": 0.001}
{"conformer": "3", "shape": "H12-N1-C2-O3 -166°; N1-C2-C4-C5 80°; C8-C9-C10-O11 -172°; C9-C10-O11-H24 -45°; hydrogen bond O11-H···O3 2.21 Å", "relative_energy_ev": 0.037}
{"conformer": "4", "shape": "H12-N1-C2-O3 -9°; N1-C2-C4-C5 145°; C8-C9-C10-O11 -74°; C9-C10-O11-H24 67°", "relative_energy_ev": 0.080}
{"conformer": "5", "shape": "H12-N1-C2-O3 -2°; N1-C2-C4-C5 -40°; C8-C9-C10-O11 62°; C9-C10-O11-H24 173°", "relative_energy_ev": 0.096}

**NC(=O)[C@H]1C=CCC[C@@H]1O**

{"conformer": "1", "shape": "H11-N1-C2-O3 170°; N1-C2-C4-C5 -10°; C8-C9-O10-H21 -165°; hydrogen bond O10-H···O3 2.00 Å", "relative_energy_ev": 0.000}
{"conformer": "2", "shape": "H11-N1-C2-O3 -172°; N1-C2-C4-C5 54°; C8-C9-O10-H21 174°; hydrogen bond O10-H···O3 2.12 Å", "relative_energy_ev": 0.039}
{"conformer": "3", "shape": "H11-N1-C2-O3 7°; N1-C2-C4-C5 -155°; C8-C9-O10-H21 53°; hydrogen bond N1-H···O10 1.98 Å", "relative_energy_ev": 0.061}
{"conformer": "4", "shape": "H11-N1-C2-O3 -170°; N1-C2-C4-C5 76°; C8-C9-O10-H21 -63°", "relative_energy_ev": 0.171}
{"conformer": "5", "shape": "H11-N1-C2-O3 11°; N1-C2-C4-C5 69°; C8-C9-O10-H21 171°", "relative_energy_ev": 0.200}

**NC(=O)[C@H]1C=CCC[C@H]1c1cccs1**

{"conformer": "1", "shape": "H15-N1-C2-O3 -161°; N1-C2-C4-C5 132°; C8-C9-C10-C11 25°", "relative_energy_ev": 0.000}
{"conformer": "2", "shape": "H15-N1-C2-O3 161°; N1-C2-C4-C5 -24°; C8-C9-C10-C11 -124°", "relative_energy_ev": 0.029}
{"conformer": "3", "shape": "H15-N1-C2-O3 -14°; N1-C2-C4-C5 136°; C8-C9-C10-C11 -153°", "relative_energy_ev": 0.033}
{"conformer": "4", "shape": "H15-N1-C2-O3 -158°; N1-C2-C4-C5 -169°; C8-C9-C10-C11 98°", "relative_energy_ev": 0.057}

**NC(=O)[C@H]1CC=CCC1**

{"conformer": "1", "shape": "H10-N1-C2-O3 2°; N1-C2-C4-C5 133°", "relative_energy_ev": 0.000}
{"conformer": "2", "shape": "H10-N1-C2-O3 8°; N1-C2-C4-C5 -22°", "relative_energy_ev": 0.013}
{"conformer": "3", "shape": "H10-N1-C2-O3 2°; N1-C2-C4-C5 -107°", "relative_energy_ev": 0.041}
{"conformer": "4", "shape": "H10-N1-C2-O3 10°; N1-C2-C4-C5 179°", "relative_energy_ev": 0.063}